Isomers (calculated, gas phase, 298.15 K):

C5H12FNO2S (±0.5 kcal/mol)

| isomer | ΔH relative to the lowest isomer listed (kcal/mol) |
| --- | --- |
| CC(C)CNS(=O)(=O)CF | 0.0 |
| CN(C)[C@@H](F)CS(C)(=O)=O | 1.9 |

C5H7Br (±0.3 kcal/mol)

| isomer | ΔH relative to the lowest isomer listed (kcal/mol) |
| --- | --- |
| CC#CCCBr | 26.1 |
| C=C/C=C/CBr | 14.3 |
| Br[C@@H]1C=CCC1 | 0.0 |
| C=C(C)/C=C/Br | 13.6 |
| CCC=C=CBr | 30.2 |
| C#C[C@@H](C)CBr | 29.1 |
| C=C(Br)C1CC1 | 24.3 |
| CC#C[C@@H](C)Br | 26.2 |

C8H8N2O2 (±0.2 kcal/mol)

| isomer | ΔH relative to the lowest isomer listed (kcal/mol) |
| --- | --- |
| NC(=O)c1cccc(/C=N/O)c1 | 0.0 |
| NC(=O)c1cccc(/C=N\O)c1 | 2.0 |

C13H17NOS (±0.3 kcal/mol)

| isomer | ΔH relative to the lowest isomer listed (kcal/mol) |
| --- | --- |
| C=C[C@@H](S/C=C/CCO)c1ccc(N)cc1 | 0.0 |
| C=C[C@@H](S/C=C\CCO)c1ccc(N)cc1 | 2.0 |

C14H9N5O3 (±0.9 kcal/mol)

| isomer | ΔH relative to the lowest isomer listed (kcal/mol) |
| --- | --- |
| CC(=O)c1ncc(C(=O)Oc2ccc3ncncc3c2)nn1 | 0.0 |
| O=Cc1ccc2ccc(/N=N/c3cc([N+](=O)[O-])n[nH]3)cc2c1 | 68.7 |

C13H10F3N (±0.3 kcal/mol)

| isomer | ΔH relative to the lowest isomer listed (kcal/mol) |
| --- | --- |
| N#CC/C=C/C=C\c1ccc(C(F)(F)F)cc1 | 2.3 |
| N#CC/C=C/C=C/c1ccc(C(F)(F)F)cc1 | 0.0 |
| N#CC/C=C\C=C/c1ccc(C(F)(F)F)cc1 | 4.7 |
| N#CC/C=C\C=C\c1ccc(C(F)(F)F)cc1 | 2.2 |